**Computed reaction thermochemistry (gas phase, 298.15 K, ±0.5 to 1 kcal/mol)**

reaction	type	heat of reaction (kcal/mol)
C=CCN=CCCO + O = OCCC=NCCCO	addition of water to the C=C bond	-9.0
C=CCN=CCCO + Cl = CC(Cl)CN=CCCO	addition of hydrogen chloride to the C=C bond	-18.5
C=CCN=CCCO = C=CCN=CCC=O + [H][H]	loss of hydrogen from the alcohol	21.0
C=CCN=CCCO + Br = CC(Br)CN=CCCO	addition of hydrogen bromide to the C=C bond	-20.2
C=CCN=CCCO + O = CC(O)CN=CCCO	addition of water to the C=C bond	-12.6
C=CCN=CCCO + BrBr = OCCC=NCC(Br)CBr	addition of bromine to the C=C bond	-28.0
C=CCN=CCCO + ClCl = C=CCN=CC(Cl)CO + Cl	chlorination of a saturated carbon	-28.8
C=CCN=CCCO + C=CC=C = OCCC=NCC1CC=CCC1	Diels-Alder reaction with 1,3-butadiene	-40.5
C[Si](C)(C)C1NC(=O)NC1=O + ClCl = C[Si](C)(CCl)C1NC(=O)NC1=O + Cl	chlorination of a saturated carbon	-25.7
C[Si](C)(C)C1NC(=O)NC1=O + ClCl = C[Si](C)(C)C1(Cl)NC(=O)NC1=O + Cl	chlorination of a saturated carbon	-28.6
C#Cc1ccc(C2CC2)nc1 + O[N+](=O)[O-] = C#Cc1cnc(C2CC2)c([N+](=O)[O-])c1 + O	nitration of the aromatic ring with nitric acid	-24.8
C#Cc1ccc(C2CC2)nc1 + [H][H] = C=Cc1ccc(C2CC2)nc1	hydrogenation of the C#C bond to C=C	-41.0
C#Cc1ccc(C2CC2)nc1 + ClCl = C#Cc1ccc(C2CC2Cl)nc1 + Cl	chlorination of a saturated carbon	-28.2
C#Cc1ccc(C2CC2)nc1 + C = C#C + Cc1ccc(C2CC2)nc1	exchange of groups with methane	8.0
C#Cc1ccc(C2CC2)nc1 + [H][H] = C#Cc1ccc(C(C)C)nc1	opening of the three-membered ring with hydrogen	-35.4
C#Cc1ccc(C2CC2)nc1 + ClCl = C#Cc1ccc(C2CC2)nc1Cl + Cl	chlorination of the aromatic ring	-30.1
C#Cc1ccc(C2CC2)nc1 + ClCl = C#Cc1ccc(C2(Cl)CC2)nc1 + Cl	chlorination of a saturated carbon	-28.1
C#Cc1ccc(C2CC2)nc1 + ClCl = C#Cc1cnc(C2CC2)cc1Cl + Cl	chlorination of the aromatic ring	-28.6
O=C(O)C=CCl + O = O=C(O)CC(O)Cl	addition of water to the C=C bond	-15.2
O=C(O)C=CCl + CO = COC(=O)C=CCl + O	esterification with methanol	-5.2
O=C(O)C=CCl + Cl = O=C(O)CC(Cl)Cl	addition of hydrogen chloride to the C=C bond	-11.5
O=C(O)C=CCl + O = O=C(O)C(O)CCl	addition of water to the C=C bond	-10.1
O=C(O)C=CCl + C = C=CCl + CC(=O)O	exchange of groups with methane	3.5
O=C(O)C=CCl + Cl = O=C(O)C(Cl)CCl	addition of hydrogen chloride to the C=C bond	-10.3
O=C(O)C=CCl + C=CC=C = O=C(O)C1CC=CCC1Cl	Diels-Alder reaction with 1,3-butadiene	-41.1
O=C(O)C=CCl + CN = CNC(=O)C=CCl + O	condensation of the acid with methylamine	-7.1
CP(CC(F)F)c1nc(C(=O)Oc2nnns2)no1 + C = CCP(C)c1nc(C(=O)Oc2nnns2)no1 + FCF	exchange of groups with methane	7.4
CP(CC(F)F)c1nc(C(=O)Oc2nnns2)no1 + ClCl = O=C(Oc1nnns1)c1noc(P(CCl)CC(F)F)n1 + Cl	chlorination of a saturated carbon	-22.5
CP(CC(F)F)c1nc(C(=O)Oc2nnns2)no1 + ClCl = CP(CC(F)(F)Cl)c1nc(C(=O)Oc2nnns2)no1 + Cl	chlorination of a saturated carbon	-28.8
CP(CC(F)F)c1nc(C(=O)Oc2nnns2)no1 + O = CP(CC(F)F)c1nc(C(=O)O)no1 + Oc1nnns1	hydrolysis of the C(=O)-O bond	-6.2
CP(CC(F)F)c1nc(C(=O)Oc2nnns2)no1 + C = CC(F)F + CP(C)c1nc(C(=O)Oc2nnns2)no1	exchange of groups with methane	-1.2
CCNC(=O)C(C)N(C)C + C = CC + CNC(=O)C(C)N(C)C	exchange of groups with methane	4.9
CCNC(=O)C(C)N(C)C + ClCl = CCNC(=O)C(C)(Cl)N(C)C + Cl	chlorination of a saturated carbon	-32.9
CCNC(=O)C(C)N(C)C + O = CC(C(=O)O)N(C)C + CCN	hydrolysis of the C(=O)-N bond	8.5
CCNC(=O)C(C)N(C)C + ClCl = CC(Cl)NC(=O)C(C)N(C)C + Cl	chlorination of a saturated carbon	-32.2
CCc1cnccc1C(C)=O + CN = CCc1cnccc1C(C)=NC + O	imine formation with methylamine	-1.7
CCc1cnccc1C(C)=O + O[N+](=O)[O-] = CCc1cncc([N+](=O)[O-])c1C(C)=O + O	nitration of the aromatic ring with nitric acid	-25.8
CCc1cnccc1C(C)=O + NO = CCc1cnccc1C(C)=NO + O	oxime formation	-11.4
CCc1cnccc1C(C)=O + CO = CCc1cnccc1C(C)(O)OC	addition of methanol to the carbonyl group	-7.9
CCc1cnccc1C(C)=O + O = CCc1cnccc1C(C)(O)O	hydration of the carbonyl group	-3.7
CCc1cnccc1C(C)=O + C = CC=O + CCc1cnccc1C	exchange of groups with methane	6.7
CCc1cnccc1C(C)=O + O[N+](=O)[O-] = CCc1c(C(C)=O)ccnc1[N+](=O)[O-] + O	nitration of the aromatic ring with nitric acid	-26.1
CCc1cnccc1C(C)=O + C#N = CCc1cnccc1C(C)(O)C#N	addition of hydrogen cyanide to the carbonyl group	-7.5
COC(=O)c1cnc(SC)nc1 + ClCl = COC(=O)c1cnc(SCCl)nc1 + Cl	chlorination of a saturated carbon	-25.4
COC(=O)c1cnc(SC)nc1 + O[N+](=O)[O-] = COC(=O)c1cnc(SC)nc1[N+](=O)[O-] + O	nitration of the aromatic ring with nitric acid	-22.5
COC(=O)c1cnc(SC)nc1 + OO = COC(=O)c1cnc(S(C)=O)nc1 + O	oxidation of the sulfur atom with hydrogen peroxide	-42.1
COC(=O)c1cnc(SC)nc1 + ClCl = COC(=O)c1cnc(SC)nc1Cl + Cl	chlorination of the aromatic ring	-26.3
COC(=O)c1cnc(SC)nc1 + C = COC=O + CSc1ncc(C)cn1	exchange of groups with methane	9.1
COC(=O)c1cnc(SC)nc1 + ClCl = CSc1ncc(C(=O)OCCl)cn1 + Cl	chlorination of a saturated carbon	-26.3
COC(=O)c1cnc(SC)nc1 + O = CO + CSc1ncc(C(=O)O)cn1	hydrolysis of the C(=O)-O bond	5.2
O=C(O)CC(Cl)CCCc1ccccc1 = CC(Cl)CCCc1ccccc1 + O=C=O	loss of carbon dioxide	-7.6
O=C(O)CC(Cl)CCCc1ccccc1 + C = CCCCc1ccccc1 + O=C(O)CCCl	exchange of groups with methane	6.5
O=C(O)CC(Cl)CCCc1ccccc1 + ClCl = O=C(O)CC(Cl)CCC(Cl)c1ccccc1 + Cl	chlorination of a saturated carbon	-29.9
O=C(O)CC(Cl)CCCc1ccccc1 + CN = CNC(=O)CC(Cl)CCCc1ccccc1 + O	condensation of the acid with methylamine	-6.4
O=C(O)CC(Cl)CCCc1ccccc1 + ClCl = O=C(O)CC(Cl)CCCc1ccc(Cl)cc1 + Cl	chlorination of the aromatic ring	-28.5
O=C(O)CC(Cl)CCCc1ccccc1 + O = O=C(O)CC(O)CCCc1ccccc1 + Cl	exchange of chlorine for hydroxyl	2.6
O=C(O)CC(Cl)CCCc1ccccc1 = O=C(O)C=CCCCc1ccccc1 + Cl	loss of hydrogen chloride	13.6
O=C(O)CC(Cl)CCCc1ccccc1 + ClCl = O=C(O)CC(Cl)CCCc1ccccc1Cl + Cl	chlorination of the aromatic ring	-29.3
CC(C)(C)CC(=O)OC(=O)CN + C = CC(=O)OC(=O)CN + CC(C)(C)C	exchange of groups with methane	1.9
CC(C)(C)CC(=O)OC(=O)CN + ClCl = CC(C)(C)C(Cl)C(=O)OC(=O)CN + Cl	chlorination of a saturated carbon	-26.0
CC(C)(C)CC(=O)OC(=O)CN + ClCl = CC(C)(C)CC(=O)OC(=O)C(N)Cl + Cl	chlorination of a saturated carbon	-30.7
CC(C)(C)CC(=O)OC(=O)CN + C = CC(C)(C)CC(=O)OC=O + CCN	exchange of groups with methane	7.6
CC(C)(C)CC(=O)OC(=O)CN + O = CC(C)(C)CC(=O)O + NCC(=O)O	hydrolysis of the C(=O)-O bond	-10.2
NCC(N)C(=O)OCC1CC1 + C = CC1CC1 + COC(=O)C(N)CN	exchange of groups with methane	5.8
NCC(N)C(=O)OCC1CC1 + O = NCC(N)C(=O)O + OCC1CC1	hydrolysis of the C(=O)-O bond	2.5
NCC(N)C(=O)OCC1CC1 + C = CCN + NCC(=O)OCC1CC1	exchange of groups with methane	6.3
NCC(N)C(=O)OCC1CC1 + [H][H] = CC(C)COC(=O)C(N)CN	opening of the three-membered ring with hydrogen	-37.9
NCC(N)C(=O)OCC1CC1 + ClCl = NCC(N)C(=O)OCC1(Cl)CC1 + Cl	chlorination of a saturated carbon	-28.9
NCC(N)C(=O)OCC1CC1 + ClCl = NC(Cl)C(N)C(=O)OCC1CC1 + Cl	chlorination of a saturated carbon	-35.7
NCC(N)C(=O)OCC1CC1 + [H][H] = CCCCOC(=O)C(N)CN	opening of the three-membered ring with hydrogen	-36.1
C=COCc1ccc(C)cc1 + C=CC=C = Cc1ccc(COC2CC=CCC2)cc1	Diels-Alder reaction with 1,3-butadiene	-37.9
C=COCc1ccc(C)cc1 + ClCl = C=COC(Cl)c1ccc(C)cc1 + Cl	chlorination of a saturated carbon	-31.1
C=COCc1ccc(C)cc1 + O[N+](=O)[O-] = C=COCc1ccc(C)c([N+](=O)[O-])c1 + O	nitration of the aromatic ring with nitric acid	-28.7
C=COCc1ccc(C)cc1 + Br = Cc1ccc(COC(C)Br)cc1	addition of hydrogen bromide to the C=C bond	-20.6
C=COCc1ccc(C)cc1 + O = Cc1ccc(COC(C)O)cc1	addition of water to the C=C bond	-17.1
C=COCc1ccc(C)cc1 + BrBr = Cc1ccc(COC(Br)CBr)cc1	addition of bromine to the C=C bond	-28.6
C=COCc1ccc(C)cc1 + ClCl = C=COCc1ccc(C)cc1Cl + Cl	chlorination of the aromatic ring	-30.4
C=COCc1ccc(C)cc1 + O = Cc1ccc(COCCO)cc1	addition of water to the C=C bond	-6.6